**Tautomers (calculated, gas phase, 298.15 K, machine-learned potential, ±0.02 eV)**

{"tautomer_a": "CC(=O)OCCCCc1ccccc1", "tautomer_b": "C=C(O)OCCCCc1ccccc1", "delta_h_a_to_b_ev": 1.139, "delta_g_a_to_b_ev": 1.182}
{"tautomer_a": "CC(=O)OCCCN(C)C", "tautomer_b": "C=C(O)OCCCN(C)C", "delta_h_a_to_b_ev": 1.009, "delta_g_a_to_b_ev": 1.082}
{"tautomer_a": "CC(=O)OCCCN=[N+]=[N-]", "tautomer_b": "C=C(O)OCCCN=[N+]=[N-]", "delta_h_a_to_b_ev": 1.149, "delta_g_a_to_b_ev": 1.182}
{"tautomer_a": "CC(=O)OCCCP(C)(C)=O", "tautomer_b": "C=C(O)OCCCP(C)(C)=O", "delta_h_a_to_b_ev": 0.922, "delta_g_a_to_b_ev": 0.988}
{"tautomer_a": "CC(=O)OCCCS", "tautomer_b": "C=C(O)OCCCS", "delta_h_a_to_b_ev": 1.111, "delta_g_a_to_b_ev": 1.134}
{"tautomer_a": "CC(=O)OCCC[N+](=O)[O-]", "tautomer_b": "C=C(O)OCCC[N+](=O)[O-]", "delta_h_a_to_b_ev": 1.149, "delta_g_a_to_b_ev": 1.157}
{"tautomer_a": "CC(=O)OCCC[N+](=O)[O-]", "tautomer_b": "C=C(O)OCCC=[N+]([O-])O", "delta_h_a_to_b_ev": 1.640, "delta_g_a_to_b_ev": 1.627}
{"tautomer_a": "CC(=O)OCCC[N+](=O)[O-]", "tautomer_b": "CC(=O)OCCC=[N+]([O-])O", "delta_h_a_to_b_ev": 0.500, "delta_g_a_to_b_ev": 0.499}
{"tautomer_a": "CC(=O)OCCC[Si](C)(C)C", "tautomer_b": "C=C(O)OCCC[Si](C)(C)C", "delta_h_a_to_b_ev": 1.110, "delta_g_a_to_b_ev": 1.131}
{"tautomer_a": "CC(C)(C)CCCC(=O)O", "tautomer_b": "CC(C)(C)CCC=C(O)O", "delta_h_a_to_b_ev": 1.140, "delta_g_a_to_b_ev": 1.109}
{"tautomer_a": "CC(C)(C)CCCC(N)=O", "tautomer_b": "CC(C)(C)CCCC(=N)O", "delta_h_a_to_b_ev": 0.586, "delta_g_a_to_b_ev": 0.626}
{"tautomer_a": "CC(C)(C)CCCC(N)=O", "tautomer_b": "CC(C)(C)CCC=C(N)O", "delta_h_a_to_b_ev": 1.043, "delta_g_a_to_b_ev": 1.048}
{"tautomer_a": "CC(C)(C)CCCC=O", "tautomer_b": "CC(C)(C)CCC=CO", "delta_h_a_to_b_ev": 0.388, "delta_g_a_to_b_ev": 0.375}
{"tautomer_a": "CC(C)CCCC(=O)N=[N+]=[N-]", "tautomer_b": "CC(C)CCC=C(O)N=[N+]=[N-]", "delta_h_a_to_b_ev": 0.894, "delta_g_a_to_b_ev": 0.880}
{"tautomer_a": "CC(C)CCCC(=O)O", "tautomer_b": "CC(C)CCC=C(O)O", "delta_h_a_to_b_ev": 1.141, "delta_g_a_to_b_ev": 1.111}